Conformers, calculated (isolated molecules, atoms numbered as in the SMILES, hydrogens last, ±0.1 kcal/mol):

C1CC[C@H]2SC[C@@H]2C1

conformer: shape, relative energy (kcal/mol)
1: S5 on C4 equatorial; C6 on C7 equatorial, 0.00
2: differs in other angles, 4.40

C1CC[C@H]2SC[C@H]2NC1

1: differs in other angles, 0.00
2: differs in other angles, 2.51
3: differs in other angles, 3.62

C1CC[C@H]2SC[C@@H]2NC1

1: differs in other angles, 0.00
2: differs in other angles, 0.92
3: differs in other angles, 2.48
4: differs in other angles, 5.27

C1CC[C@H]2SC[C@H]3NCNC[C@H]3[C@@H]2SC1

1: differs in other angles, 0.00
2: differs in other angles, 1.99
3: differs in other angles, 3.74
4: differs in other angles, 4.19
5: differs in other angles, 4.40

C1CC[C@H]2SC[C@H]3NCNC[C@@H]3[C@@H]2SC1

1: differs in other angles, 0.00
2: differs in other angles, 2.45
3: differs in other angles, 2.84
4: differs in other angles, 3.75
5: differs in other angles, 4.57

C1CC[C@H]2SCC[C@@H]2C1

1: S5 on C4 equatorial; C7 on C8 equatorial, 0.00
2: differs in other angles, 5.79